Enthalpies of isomers, computed (isolated molecules, 298.15 K, ±1 kJ/mol)

**C4H5ClO2S**

{"isomer": "O=C1O[C@@H](S)C[C@@H]1Cl", "relative_enthalpy_kj_per_mol": 0}
{"isomer": "O=C1O[C@@H](S)C[C@H]1Cl", "relative_enthalpy_kj_per_mol": 4}

**C6H11NO3**

{"isomer": "CC(=O)O[C@@H]1C[C@H](N)CO1", "relative_enthalpy_kj_per_mol": 0}
{"isomer": "CC(=O)O[C@@H]1C[C@@H](N)CO1", "relative_enthalpy_kj_per_mol": 1}

**C14H14O**

{"isomer": "C=C[C@@H](C#CC)O/C=C\\c1ccccc1", "relative_enthalpy_kj_per_mol": 0}
{"isomer": "C=C[C@@H](C#CC)O/C=C/c1ccccc1", "relative_enthalpy_kj_per_mol": 1}

**C11H11NO3**

{"isomer": "NC(=O)C/C=C/c1cccc(C(=O)O)c1", "relative_enthalpy_kj_per_mol": 0}
{"isomer": "NC(=O)C/C=C\\c1cccc(C(=O)O)c1", "relative_enthalpy_kj_per_mol": 1}

**C11H11Br2N3O5**

{"isomer": "CCOC#C[C@@](C)(Br)Oc1nnc([C@@](Br)(OC)OC#N)o1", "relative_enthalpy_kj_per_mol": 0}
{"isomer": "CCOC#C[C@@](C)(Br)Oc1nnc([C@](Br)(OC)OC#N)o1", "relative_enthalpy_kj_per_mol": 8}

**C5H7BrO**

{"isomer": "O[C@@H]1C[C@@H]1/C=C\\Br", "relative_enthalpy_kj_per_mol": 0}
{"isomer": "O[C@@H]1C[C@H]1/C=C\\Br", "relative_enthalpy_kj_per_mol": 0}
{"isomer": "O[C@@H]1C[C@@H]1/C=C/Br", "relative_enthalpy_kj_per_mol": 2}
{"isomer": "O[C@@H]1C[C@H]1/C=C/Br", "relative_enthalpy_kj_per_mol": 4}

**C9H17F4N5O3S**

{"isomer": "NN[C@@]1(S(N)(=O)=O)N[C@@]2(OC(F)(F)F)CCNC[C@@H]2C[C@H]1F", "relative_enthalpy_kj_per_mol": 0}
{"isomer": "NN[C@@]1(S(N)(=O)=O)N[C@@]2(OC(F)(F)F)CCNC[C@@H]2C[C@@H]1F", "relative_enthalpy_kj_per_mol": 9}
{"isomer": "NN[C@@]1(S(N)(=O)=O)N[C@@]2(OC(F)(F)F)CCNC[C@H]2C[C@@H]1F", "relative_enthalpy_kj_per_mol": 12}
{"isomer": "NN[C@@]1(S(N)(=O)=O)N[C@]2(OC(F)(F)F)CCNC[C@@H]2C[C@@H]1F", "relative_enthalpy_kj_per_mol": 14}

**C9H12FN5O2S**

{"isomer": "N#Cc1nc([C@@H](O)[C@H]2CN[C@@H](NO)NC2)sc1F", "relative_enthalpy_kj_per_mol": 0}
{"isomer": "N#Cc1nc([C@@H](O)[C@H]2CN[C@H](NO)NC2)sc1F", "relative_enthalpy_kj_per_mol": 14}